Computed conformers (isolated molecules, atoms numbered as in the SMILES, hydrogens last, ±0.4 kJ/mol):

Cc1cc([N+](=O)[O-])c(S(N)(=O)=O)cc1/N=N/c1nc[nH]n1:

conformer: shape | relative energy (kJ/mol)
1: C3-C4-N5-O6 44°; C4-C8-S9-N10 -79°; C8-S9-N10-H26 60°; C13-C14-N15-N16 -21°; N15-N16-C17-N18 -2°; hydrogen bond N10-H···O7 2.12 Å | 0.0
2: C3-C4-N5-O6 136°; C4-C8-S9-N10 82°; C8-S9-N10-H26 -89°; C13-C14-N15-N16 8°; N15-N16-C17-N18 -1°; hydrogen bond N10-H···O6 2.24 Å | 3.8
3: C3-C4-N5-O6 137°; C4-C8-S9-N10 81°; C8-S9-N10-H26 138°; C13-C14-N15-N16 -10°; N15-N16-C17-N18 -1°; hydrogen bond N10-H···O6 2.24 Å | 4.0
4: C3-C4-N5-O6 -40°; C4-C8-S9-N10 82°; C8-S9-N10-H26 137°; C13-C14-N15-N16 19°; N15-N16-C17-N18 -162°; hydrogen bond N10-H···O7 2.26 Å | 9.4
5: C3-C4-N5-O6 32°; C4-C8-S9-N10 41°; C8-S9-N10-H26 125°; C13-C14-N15-N16 -19°; N15-N16-C17-N18 -2° | 11.5

Cc1cc([N+](=O)[O-])cc(Sc2nc[nH]n2)c1C(N)=O:

1: C3-C4-N5-O6 0°; C8-C9-S10-C11 82°; C9-S10-C11-N12 50°; C9-C16-C17-N18 74°; C16-C17-N18-H27 -20°; hydrogen bond N18-H···N12 2.07 Å | 0.0
2: C3-C4-N5-O6 2°; C8-C9-S10-C11 88°; C9-S10-C11-N12 -155°; C9-C16-C17-N18 75°; C16-C17-N18-H27 -173°; hydrogen bond N18-H···N15 2.15 Å | 5.7